Electron affinities of radicals (calculated, isolated molecules, 298.15 K, ±1.9 kJ/mol):

radical: anion, electron affinity (kJ/mol)
N#C[C]1C=COC1: N#C[C-]1C=COC1, 117.7
N#C[CH]C1C=COC1: N#C[CH-]C1C=COC1, 162.6